Geometry and vibrations of NS(=O)(=O)[C@H]1NCCCC[C@H]1OC(F)(F)F, C7H13F3N2O3S (computed, gas phase, Å, at the energy minimum)

Frequencies (harmonic, cm-1): 44, 59, 65, 86, 98, 135, 170, 191, 218, 227, 244, 264, 295, 331, 375, 394, 424, 441, 447, 486, 503, 542, 552, 576, 623, 637, 654, 702, 753, 774, 818, 837, 871, 898, 914, 964, 979, 993, 1032, 1063, 1075, 1085, 1109, 1156, 1176, 1188, 1200, 1218, 1227, 1266, 1279, 1298, 1301, 1323, 1348, 1363, 1379, 1392, 1395, 1406, 1413, 1427, 1484, 1496, 1501, 1510, 1524, 1583, 3025, 3035, 3040, 3044, 3070, 3073, 3087, 3097, 3099, 3105, 3550, 3573, 3671
Zero-point energy: 141.9 kcal/mol
Entropy at 298.15 K (vibrations below 60 cm^-1 counted as 60): 521.9 J/(mol K)
Rotational constants (GHz): 0.560, 0.472, 0.310

29
C7H13F3N2O3S
S 1.6570 1.0831 -1.6170
H -1.2607 -1.4914 1.4768
O 0.4226 0.6302 1.4308
C 0.2808 0.1562 -0.9069
H -2.1447 -1.3777 -1.4327
O 1.2926 2.4667 -1.5914
H -2.1690 0.8768 1.4126
F -0.4141 2.2927 2.6537
H 3.1677 1.7226 -0.1203
H -0.4177 0.1398 -1.7467
F 1.3860 1.2643 3.2491
O 2.0076 0.4275 -2.8342
H -2.9473 -1.3386 1.0489
H -2.4299 0.6959 -0.3117
F 1.4092 2.6224 1.5772
N 2.8683 0.8572 -0.5432
C -1.9360 -1.1437 0.6911
C -0.3947 0.8847 0.2570
C -1.7058 -1.9325 -0.5989
N 0.7155 -1.1746 -0.6033
H -0.1318 -2.5265 -1.9454
H -0.4103 1.9557 0.0603
H 3.6142 0.2938 -0.9207
C -1.8002 0.3701 0.5209
C 0.6909 1.6838 2.2057
H 0.0822 -3.1026 -0.3054
H -2.2439 -2.8811 -0.5590
H 1.0466 -1.2110 0.3491
C -0.2348 -2.2439 -0.8962